# Vibrations, calculated (gas phase, harmonic)

## COC[C@H]1C[C@H]1c1cccs1, C9H12OS

Vibrational wavenumbers, cm⁻¹: 26, 55, 111, 118, 135, 199, 231, 278, 343, 395, 445, 483, 504, 568, 626, 699, 708, 762, 836, 853, 857, 865, 898, 919, 961, 1019, 1048, 1053, 1068, 1078, 1099, 1133, 1160, 1180, 1182, 1199, 1231, 1243, 1260, 1288, 1360, 1381, 1406, 1454, 1481, 1483, 1500, 1505, 1510, 1522, 1580, 2977, 2992, 3014, 3046, 3139, 3142, 3155, 3177, 3214, 3227, 3237, 3254
Zero-point energy: 119.9 kcal/mol
Entropy at 298.15 K (vibrations below 60 cm^-1 counted as 60): 434.5 J/(mol K)
Rotational constants (GHz): 1.462, 0.722, 0.536

## CC(=O)c1ncc(C(=O)O)cn1, C7H6N2O3

Vibrational wavenumbers, cm⁻¹: 18, 60, 68, 141, 155, 232, 239, 297, 399, 403, 426, 491, 521, 582, 610, 625, 648, 699, 769, 809, 830, 979, 985, 1011, 1048, 1052, 1128, 1150, 1218, 1228, 1281, 1328, 1393, 1403, 1416, 1464, 1472, 1476, 1595, 1637, 1779, 1809, 3058, 3130, 3173, 3197, 3199, 3775
Zero-point energy: 80.6 kcal/mol
Entropy at 298.15 K (vibrations below 60 cm^-1 counted as 60): 431.1 J/(mol K)
Rotational constants (GHz): 2.920, 0.489, 0.420

## CCCSSCN(C)C, C6H15NS2

Vibrational wavenumbers, cm⁻¹: 42, 58, 69, 110, 145, 172, 198, 232, 237, 254, 282, 328, 398, 433, 436, 476, 531, 639, 653, 792, 843, 844, 908, 913, 1053, 1072, 1075, 1082, 1102, 1121, 1165, 1185, 1239, 1273, 1281, 1326, 1338, 1362, 1376, 1416, 1442, 1447, 1458, 1475, 1484, 1497, 1498, 1504, 1511, 1516, 1527, 2973, 2979, 3032, 3036, 3039, 3055, 3070, 3079, 3080, 3108, 3110, 3120, 3124, 3126, 3132
Zero-point energy: 131.3 kcal/mol
Entropy at 298.15 K (vibrations below 60 cm^-1 counted as 60): 459.9 J/(mol K)
Rotational constants (GHz): 1.872, 0.660, 0.605